Reaction enthalpies from bond strengths (calculated, gas phase, 298.15 K, bond dissociation enthalpies in kJ/mol, machine-learned potential, ±3 kJ/mol)

CC(=O)C1OC1C(=O)Nc1ccccc1 + hydrogen sulfide, S -> methanethiol, CS + O=CC1OC1C(=O)Nc1ccccc1
Broken: C-C in CC(=O)C1OC1C(=O)Nc1ccccc1 365.5, S-H in hydrogen sulfide, S 380.5
Formed: C-S in methanethiol, CS 311.1, C-H in O=CC1OC1C(=O)Nc1ccccc1 377.4
ΔH = 746.0 - 688.5 = 57.5 kJ/mol